Conformers, calculated (isolated molecules, atoms numbered as in the SMILES, hydrogens last, machine-learned potential, ±0.4 kJ/mol)

ClCOCCc1ccccc1:

conformer,shape,energy above the lowest (kJ/mol)
1,Cl1-C2-O3-C4 72°; C2-O3-C4-C5 178°; O3-C4-C5-C6 -180°; C4-C5-C6-C7 -82°,0.00
2,Cl1-C2-O3-C4 -72°; C2-O3-C4-C5 -171°; O3-C4-C5-C6 66°; C4-C5-C6-C7 96°,0.38
3,Cl1-C2-O3-C4 75°; C2-O3-C4-C5 105°; O3-C4-C5-C6 -63°; C4-C5-C6-C7 94°,1.79
4,Cl1-C2-O3-C4 -71°; C2-O3-C4-C5 -177°; O3-C4-C5-C6 -67°; C4-C5-C6-C7 86°,2.37
5,Cl1-C2-O3-C4 75°; C2-O3-C4-C5 84°; O3-C4-C5-C6 178°; C4-C5-C6-C7 -87°,4.71

ClCOCCl:

conformer,shape,energy above the lowest (kJ/mol)
1,Cl1-C2-O3-C4 67°; C2-O3-C4-Cl5 67°,0.00
2,Cl1-C2-O3-C4 172°; C2-O3-C4-Cl5 70°,16.63
3,Cl1-C2-O3-C4 -180°; C2-O3-C4-Cl5 179°,35.30

ClCOCc1ccncc1:

conformer,shape,energy above the lowest (kJ/mol)
1,Cl1-C2-O3-C4 70°; C2-O3-C4-C5 65°; O3-C4-C5-C6 51°,0.00
2,Cl1-C2-O3-C4 -73°; C2-O3-C4-C5 176°; O3-C4-C5-C6 134°,2.96
3,Cl1-C2-O3-C4 71°; C2-O3-C4-C5 -95°; O3-C4-C5-C6 148°,7.84
4,Cl1-C2-O3-C4 179°; C2-O3-C4-C5 -70°; O3-C4-C5-C6 138°,17.74
5,Cl1-C2-O3-C4 -180°; C2-O3-C4-C5 -179°; O3-C4-C5-C6 175°,18.68

Clc1ccc(COCBr)cc1:

conformer,shape,energy above the lowest (kJ/mol)
1,C4-C5-C6-O7 111°; C5-C6-O7-C8 -56°; C6-O7-C8-Br9 -67°,0.00
2,C4-C5-C6-O7 127°; C5-C6-O7-C8 175°; C6-O7-C8-Br9 -73°,4.96
3,C4-C5-C6-O7 135°; C5-C6-O7-C8 -95°; C6-O7-C8-Br9 74°,11.02
4,C4-C5-C6-O7 134°; C5-C6-O7-C8 -68°; C6-O7-C8-Br9 179°,21.79
5,C4-C5-C6-O7 40°; C5-C6-O7-C8 70°; C6-O7-C8-Br9 -161°,21.97

Clc1ccc(COC[C@@H]2CO2)cc1:

conformer,shape,energy above the lowest (kJ/mol)
1,C4-C5-C6-O7 -60°; C5-C6-O7-C8 -65°; C6-O7-C8-C9 -68°; O7-C8-C9-C10 156°,0.00
2,C4-C5-C6-O7 45°; C5-C6-O7-C8 70°; C6-O7-C8-C9 91°; O7-C8-C9-C10 22°,4.95
3,C4-C5-C6-O7 36°; C5-C6-O7-C8 -175°; C6-O7-C8-C9 -68°; O7-C8-C9-C10 156°,5.08
4,C4-C5-C6-O7 -47°; C5-C6-O7-C8 -70°; C6-O7-C8-C9 176°; O7-C8-C9-C10 -98°,6.00
5,C4-C5-C6-O7 131°; C5-C6-O7-C8 -67°; C6-O7-C8-C9 -176°; O7-C8-C9-C10 155°,6.34

Clc1ccc(COCOc2ccccc2)cc1:

conformer,shape,energy above the lowest (kJ/mol)
1,C4-C5-C6-O7 125°; C5-C6-O7-C8 -85°; C6-O7-C8-O9 60°; O7-C8-O9-C10 65°; C8-O9-C10-C11 -172°,0.00
2,C4-C5-C6-O7 60°; C5-C6-O7-C8 64°; C6-O7-C8-O9 61°; O7-C8-O9-C10 74°; C8-O9-C10-C11 166°,2.63
3,C4-C5-C6-O7 64°; C5-C6-O7-C8 -171°; C6-O7-C8-O9 65°; O7-C8-O9-C10 71°; C8-O9-C10-C11 169°,4.31
4,C4-C5-C6-O7 -81°; C5-C6-O7-C8 179°; C6-O7-C8-O9 64°; O7-C8-O9-C10 73°; C8-O9-C10-C11 169°,5.42